## Reaction enthalpies from bond strengths (computed, isolated molecules, 298.15 K, bond dissociation enthalpies in kJ/mol, from a machine-learned potential, ±2 kJ/mol)

O=C(O)c1cc([N+](=O)[O-])ccn1 + C (methane) → C[N+](=O)[O-] (nitromethane) + O=C(O)c1ccccn1 (2-carboxypyridine)
Broken: N-C in O=C(O)c1cc([N+](=O)[O-])ccn1 287.7, C-H in C (methane) 438.0
Formed: N-C in C[N+](=O)[O-] (nitromethane) 253.2, C-H in O=C(O)c1ccccn1 (2-carboxypyridine) 471.8
ΔH = 725.7 - 725.0 = 0.7 kJ/mol

O=C(O)c1ccnc(Cl)c1 + Cl (hydrogen chloride) → ClCl (chlorine) + O=C(O)c1ccncc1
Broken: Cl-C in O=C(O)c1ccnc(Cl)c1 387.9, Cl-H in Cl (hydrogen chloride) 431.1
Formed: Cl-Cl in ClCl (chlorine) 242.0, C-H in O=C(O)c1ccncc1 451.1
ΔH = 819.0 - 693.1 = 125.9 kJ/mol

O=C(O)c1ccnc(F)c1 + Cl (hydrogen chloride) → O=C(O)Cl + Fc1ccccn1 (2-fluoropyridine)
Broken: C-C in O=C(O)c1ccnc(F)c1 438.2, Cl-H in Cl (hydrogen chloride) 431.1
Formed: C-Cl in O=C(O)Cl 352.0, C-H in Fc1ccccn1 (2-fluoropyridine) 472.3
ΔH = 869.3 - 824.3 = 45.0 kJ/mol